Relaxed molecules: calculated positions (Å); atoms in no particular order

H1: at (0.75, -3.01, 0.84)
O2: at (-0.08, 0.60, 0.34)
H3: at (-0.54, -3.47, -0.29)
C4: at (1.84, -0.54, -0.33)
C5: at (1.27, 0.47, 0.32)
H6: at (2.91, -2.52, -2.34)
H7: at (-2.34, -0.16, -0.06)
H8: at (1.78, -3.85, -2.09)
C9: at (-2.80, 0.43, 0.72)
C10: at (-2.02, 1.45, 1.39)
C11: at (0.03, -2.63, 0.11)
C12: at (-0.52, 2.98, 0.15)
H13: at (-3.88, 0.53, 0.68)
H14: at (0.16, 2.07, -1.62)
C15: at (2.21, -2.96, -1.63)
H16: at (2.75, -3.25, -0.72)
P17: at (0.87, -1.75, -1.27)
H18: at (2.92, -0.61, -0.31)
O19: at (-2.27, 0.21, 2.04)
H20: at (1.83, 1.22, 0.87)
H21: at (-0.82, 3.90, 0.64)
H22: at (-0.01, 1.90, 1.92)
H23: at (-0.12, 3.90, -1.69)
C24: at (-0.14, 2.98, -1.12)
H25: at (-0.65, -1.95, 0.61)
H26: at (-2.53, 2.30, 1.83)
C27: at (-0.59, 1.74, 1.00)

SMILES: C=C[C@H](O/C=C\P(C)C)[C@H]1CO1


C1: at (-0.79, -1.60, 0.49)
C2: at (0.90, 0.31, -1.18)
H3: at (1.94, 1.18, 0.45)
C4: at (1.05, 0.68, 0.10)
C5: at (-1.63, 0.42, 3.18)
H6: at (0.11, -2.01, 0.97)
C7: at (-1.04, -0.12, 0.81)
O8: at (-1.54, -2.26, -0.18)
H9: at (-2.35, 0.42, 3.99)
C10: at (-1.96, -0.07, 1.99)
H11: at (0.98, -0.28, -3.83)
C12: at (1.86, 0.22, -3.44)
H13: at (2.83, 1.07, -1.79)
O14: at (0.17, 0.52, 1.13)
H15: at (0.00, -0.18, -1.53)
H16: at (2.66, 0.43, -4.13)
H17: at (-2.94, -0.50, 1.81)
H18: at (-0.66, 0.85, 3.36)
C19: at (1.94, 0.57, -2.15)
H20: at (-1.51, 0.34, -0.06)

SMILES: C=C/C=C/O[C@H](C=C)C=O


H1: at (0.78, 0.74, 1.98)
N2: at (-0.28, 1.01, -1.77)
H3: at (1.89, 1.96, -0.61)
O4: at (-0.11, -0.57, -0.14)
C5: at (1.15, 1.57, 1.39)
H6: at (-2.09, -0.45, -0.74)
H7: at (0.17, 1.86, -2.09)
H8: at (2.03, 1.98, 1.89)
C9: at (1.50, 1.13, -0.02)
C10: at (-1.92, -3.33, 0.67)
H11: at (-2.19, -4.20, 1.23)
H12: at (2.28, 0.36, 0.01)
C13: at (0.32, 0.56, -0.74)
H14: at (-1.05, -1.43, -1.77)
C15: at (-1.61, -2.35, 0.05)
H16: at (0.39, 2.35, 1.38)
C17: at (-1.26, -1.17, -0.73)

SMILES: C#CCOC(=N)CC


H1: at (-0.42, -3.78, -1.74)
H2: at (-1.61, -1.31, -0.50)
H3: at (0.06, 4.08, 0.43)
O4: at (-0.54, 0.64, -1.05)
H5: at (2.59, 0.08, -0.33)
H6: at (1.20, -4.03, -1.08)
C7: at (-1.17, 2.55, 1.20)
C8: at (1.38, -1.60, -0.54)
C9: at (0.56, 0.79, -0.53)
N10: at (0.25, -2.32, -0.38)
H11: at (2.25, -2.21, -0.72)
C12: at (1.56, -0.25, -0.42)
O13: at (-2.33, 3.24, 1.22)
H14: at (-0.22, -4.33, -0.06)
H15: at (-0.79, 3.15, -0.78)
C16: at (0.97, 2.16, -0.02)
C17: at (-0.95, -1.78, 0.23)
O18: at (-0.94, 1.65, 1.96)
C19: at (0.20, -3.69, -0.84)
H20: at (-0.67, -1.02, 0.96)
H21: at (-2.86, 2.85, 1.93)
H22: at (-1.46, -2.60, 0.73)
C23: at (-0.23, 3.07, 0.14)
H24: at (1.50, 2.05, 0.92)
H25: at (1.67, 2.60, -0.74)

SMILES: CN(C)/C=C\C(=O)CCC(=O)O


C1: at (-0.41, 0.75, 3.68)
H2: at (-0.05, -0.36, 1.94)
O3: at (0.69, -1.80, -2.22)
C4: at (-0.03, 0.47, -2.02)
C5: at (-0.10, -0.35, 4.63)
C6: at (-0.12, 0.47, -0.68)
H7: at (-0.75, 2.52, -0.49)
H8: at (0.74, -0.10, 5.27)
C9: at (-0.60, 1.69, 1.43)
H10: at (0.12, -1.28, 4.10)
O11: at (0.40, -0.55, -4.07)
H12: at (-0.69, 1.70, 4.11)
H13: at (-0.27, 1.34, -2.62)
F14: at (-1.19, -0.57, 5.46)
H15: at (-0.91, 2.63, 1.87)
C16: at (0.39, -0.75, -2.74)
C17: at (-0.33, 0.61, 2.35)
H18: at (1.81, -2.00, -4.56)
H19: at (0.14, -0.45, -0.17)
H20: at (0.12, -2.52, -4.65)
H21: at (0.76, -1.38, -5.87)
C22: at (0.80, -1.69, -4.83)
C23: at (-0.51, 1.63, 0.08)

SMILES: COC(=O)/C=C/C=C\C=C\CF


H1: at (0.87, -2.08, -1.58)
H2: at (-0.01, 4.24, -1.41)
C3: at (-0.95, 2.37, -0.89)
H4: at (-2.34, 3.41, -2.19)
H5: at (-0.90, -2.17, -1.54)
C6: at (-2.36, 2.79, -1.29)
O7: at (1.04, -3.42, 2.90)
H8: at (3.33, -1.94, 3.17)
H9: at (-0.58, -4.16, 1.52)
H10: at (1.26, -0.99, 0.91)
H11: at (2.47, -0.48, 2.64)
C12: at (-0.10, 3.59, -0.54)
H13: at (-1.02, 1.72, -0.01)
H14: at (0.51, -0.21, -2.76)
H15: at (0.90, 3.30, -0.23)
H16: at (-2.99, 1.93, -1.49)
C17: at (0.06, 0.31, -1.93)
C18: at (1.39, -2.36, 2.42)
C19: at (2.36, -1.45, 3.13)
C20: at (-0.02, -1.84, -0.99)
H21: at (-0.56, 4.16, 0.26)
H22: at (-1.37, -3.96, -0.16)
O23: at (-0.06, -0.43, -0.78)
C24: at (-0.68, -3.62, 0.60)
H25: at (2.01, -1.31, 4.15)
C26: at (-0.31, 1.58, -1.99)
H27: at (-0.14, 2.09, -2.94)
C28: at (0.05, -2.52, 0.34)
H29: at (-2.83, 3.38, -0.49)
N30: at (0.98, -1.92, 1.19)

SMILES: C=C(CO/C=C\C(C)C)NC(C)=O


Br1: at (0.96, 2.76, -1.22)
O2: at (-3.01, -0.90, -0.43)
H3: at (0.91, -0.62, 0.62)
C4: at (-0.77, 0.20, -0.35)
H5: at (3.49, 1.95, 0.01)
H6: at (-1.83, -2.73, 0.92)
C7: at (1.51, 1.25, -0.22)
C8: at (2.77, 1.18, 0.21)
C9: at (0.52, 0.21, 0.04)
H10: at (-1.14, 1.04, -0.92)
O11: at (-1.21, -2.03, 0.73)
H12: at (-3.57, -1.64, -0.19)
B13: at (-1.71, -0.98, 0.01)
H14: at (3.08, 0.31, 0.78)

SMILES: C=C(Br)/C=C/B(O)O


H1: at (0.45, -0.50, -2.35)
C2: at (0.44, -0.01, -0.30)
H3: at (2.12, -1.00, 0.61)
C4: at (1.91, -0.21, -0.12)
H5: at (0.20, 0.13, 1.81)
H6: at (-1.77, -1.00, 1.04)
O7: at (-1.44, 0.00, -1.80)
H8: at (2.39, 0.70, 0.24)
N9: at (-1.73, 0.00, 0.89)
H10: at (-2.25, 0.44, 1.63)
C11: at (-0.14, -0.19, -1.50)
C12: at (-0.33, 0.45, 0.91)
H13: at (-0.34, 1.55, 0.94)
H14: at (2.38, -0.50, -1.06)
H15: at (-1.91, 0.14, -0.95)

SMILES: C/C(=C/O)CN